**Geometry and vibrations of COC(=O)c1cc(C(=O)O)c(OC)nn1, C8H8N2O5 (computed, gas phase, Å, at the energy minimum)**

Frequencies (harmonic, cm-1): 31, 54, 71, 111, 113, 126, 158, 184, 198, 208, 249, 306, 340, 353, 389, 406, 421, 495, 571, 625, 664, 680, 684, 734, 776, 804, 813, 827, 919, 995, 1014, 1043, 1106, 1153, 1185, 1186, 1193, 1208, 1227, 1254, 1296, 1322, 1406, 1425, 1450, 1486, 1493, 1498, 1504, 1506, 1510, 1588, 1639, 1780, 1829, 3069, 3075, 3152, 3167, 3187, 3188, 3227, 3656
Zero-point energy: 438.6 kJ/mol
Entropy at 298.15 K (vibrations below 60 cm^-1 counted as 60): 497.4 J/(mol K)
Rotational constants (GHz): 1.078, 0.363, 0.273

23
COC(=O)c1cc(C(=O)O)c(OC)nn1
O 2.5965 2.0132 -0.1756
H 4.1703 2.5407 1.0725
C -1.5217 -0.4486 -0.2642
H 1.3053 -1.5161 1.1847
O 3.1876 0.1350 0.9054
O -2.7983 -0.8100 -0.4866
H 4.6419 1.8112 -0.4717
N -1.1261 0.7181 -0.7386
C 0.9614 0.3385 0.1232
O -2.3549 -3.0706 0.8222
C -3.6250 0.1105 -1.2187
N 0.1282 1.1222 -0.5447
C -1.0964 -2.6735 1.0220
C -0.6953 -1.3354 0.4566
C 2.3680 0.8081 0.3302
C 0.5944 -0.9072 0.6459
H -2.8340 -2.3968 0.3161
H -4.5909 -0.3765 -1.2839
O -0.3099 -3.3473 1.6259
H -3.2067 0.2847 -2.2050
H 3.9640 3.4645 -0.4437
C 3.9382 2.4827 0.0126
H -3.6968 1.0526 -0.6846